**Computed conformers (gas phase, atoms numbered as in the SMILES, hydrogens last, from a machine-learned potential, ±0.4 kJ/mol)**

CCO[C@@]1(O)CC[C@@](O)(C(=O)O)C[C@H]1[N+](=O)[O-]

conformer: shape | relative energy (kJ/mol)
- 1: C1-C2-O3-C4 165°; C2-O3-C4-O5 -60°; O3-C4-O5-H23 -73°; C7-C8-O9-H28 73°; C7-C8-C10-O11 91°; O3 on C4 axial; O5 on C4 equatorial; O9 on C8 axial; C10 on C8 equatorial; N15 on C14 equatorial; hydrogen bond O5-H···O16 1.91 Å | 0.00
- 2: C1-C2-O3-C4 167°; C2-O3-C4-O5 -60°; O3-C4-O5-H23 -71°; C7-C8-O9-H28 163°; C7-C8-C10-O11 30°; O3 on C4 axial; O5 on C4 equatorial; O9 on C8 axial; C10 on C8 equatorial; N15 on C14 equatorial; hydrogen bond O5-H···O17 1.92 Å | 0.38
- 3: C1-C2-O3-C4 -70°; C2-O3-C4-O5 -26°; O3-C4-O5-H23 -78°; C7-C8-O9-H28 74°; C7-C8-C10-O11 87°; O3 on C4 axial; O5 on C4 equatorial; O9 on C8 axial; C10 on C8 equatorial; N15 on C14 equatorial; hydrogen bond O5-H···O16 1.87 Å | 11.56
- 4: C1-C2-O3-C4 178°; C2-O3-C4-O5 -59°; O3-C4-O5-H23 -67°; C7-C8-O9-H28 141°; C7-C8-C10-O11 -131°; hydrogen bond O5-H···O16 2.10 Å; hydrogen bond O9-H···O11 2.08 Å | 14.47
- 5: C1-C2-O3-C4 177°; C2-O3-C4-O5 32°; O3-C4-O5-H23 -92°; C7-C8-O9-H28 29°; C7-C8-C10-O11 47°; O3 on C4 axial; O5 on C4 equatorial; O9 on C8 axial; C10 on C8 equatorial; N15 on C14 equatorial; hydrogen bond O5-H···O16 1.93 Å; hydrogen bond O12-H···O9 1.94 Å | 17.94

CCO[C@@]1(O)CCCc2nc(C(=O)O)nnc2CN1

- 1: C1-C2-O3-C4 -167°; C2-O3-C4-O5 -46°; O3-C4-O5-H25 -149°; N10-C11-C12-O13 179°; C11-C12-O14-H32 0°; hydrogen bond O14-H···N10 1.98 Å | 0.00
- 2: C1-C2-O3-C4 105°; C2-O3-C4-O5 63°; O3-C4-O5-H25 60°; N10-C11-C12-O13 -179°; C11-C12-O14-H32 0°; hydrogen bond O14-H···N10 1.99 Å | 4.59
- 3: C1-C2-O3-C4 -172°; C2-O3-C4-O5 -171°; O3-C4-O5-H25 -32°; N10-C11-C12-O13 2°; C11-C12-O14-H32 0°; hydrogen bond O14-H···N15 1.98 Å | 6.35
- 4: C1-C2-O3-C4 172°; C2-O3-C4-O5 53°; O3-C4-O5-H25 72°; N10-C11-C12-O13 176°; C11-C12-O14-H32 -180° | 10.12
- 5: C1-C2-O3-C4 176°; C2-O3-C4-O5 55°; O3-C4-O5-H25 -80°; N10-C11-C12-O13 -172°; C11-C12-O14-H32 -180° | 10.23

CCO[C@@]1(O)Cc2ccsc2[C@@H]([C@@H](F)CC[C@H]2CSCS2)C1

- 1: C1-C2-O3-C4 167°; C2-O3-C4-O5 -66°; O3-C4-O5-H28 -59°; C11-C12-C13-F14 -66°; C12-C13-C15-C16 -172° | 0.00
- 2: C1-C2-O3-C4 169°; C2-O3-C4-O5 -66°; O3-C4-O5-H28 -58°; C11-C12-C13-F14 -68°; C12-C13-C15-C16 173° | 3.80
- 3: C1-C2-O3-C4 -163°; C2-O3-C4-O5 62°; O3-C4-O5-H28 63°; C11-C12-C13-F14 57°; C12-C13-C15-C16 61° | 6.91
- 4: C1-C2-O3-C4 -160°; C2-O3-C4-O5 63°; O3-C4-O5-H28 61°; C11-C12-C13-F14 159°; C12-C13-C15-C16 162° | 7.70
- 5: C1-C2-O3-C4 167°; C2-O3-C4-O5 -66°; O3-C4-O5-H28 -58°; C11-C12-C13-F14 -54°; C12-C13-C15-C16 -55° | 10.74

CCO[C@@]1(O)Cc2ccsc2[C@H]([C@@H](F)CC[C@@H]2CSCS2)C1

- 1: C1-C2-O3-C4 165°; C2-O3-C4-O5 -68°; O3-C4-O5-H28 -57°; C11-C12-C13-F14 172°; C12-C13-C15-C16 159° | 0.00
- 2: C1-C2-O3-C4 166°; C2-O3-C4-O5 -69°; O3-C4-O5-H28 -56°; C11-C12-C13-F14 -62°; C12-C13-C15-C16 54° | 10.63
- 3: C1-C2-O3-C4 69°; C2-O3-C4-O5 -82°; O3-C4-O5-H28 -48°; C11-C12-C13-F14 62°; C12-C13-C15-C16 -174° | 12.18
- 4: C1-C2-O3-C4 -108°; C2-O3-C4-O5 -63°; O3-C4-O5-H28 -56°; C11-C12-C13-F14 -56°; C12-C13-C15-C16 171° | 12.23
- 5: C1-C2-O3-C4 -180°; C2-O3-C4-O5 62°; O3-C4-O5-H28 -83°; C11-C12-C13-F14 174°; C12-C13-C15-C16 174° | 14.12

CCO[C@@]1(O)NCC[C@@H]2CCCO[C@@]21C(F)F

- 1: C1-C2-O3-C4 169°; C2-O3-C4-O5 -59°; O3-C4-O5-H23 -88°; O13-C14-C15-F16 -48°; O3 on C4 axial; O5 on C4 equatorial; C10 on C9 equatorial; O13 on C14 axial; C15 on C14 equatorial; C8 on C9 axial; C15 on C14 axial; C4 on C14 equatorial | 0.00
- 2: C1-C2-O3-C4 -171°; C2-O3-C4-O5 -52°; O3-C4-O5-H23 -82°; O13-C14-C15-F16 70°; hydrogen bond O5-H···O13 1.91 Å | 3.92
- 3: C1-C2-O3-C4 104°; C2-O3-C4-O5 -56°; O3-C4-O5-H23 -152°; O13-C14-C15-F16 39°; O3 on C4 axial; O5 on C4 equatorial; C10 on C9 equatorial; O13 on C14 axial; C15 on C14 equatorial; C8 on C9 axial; C15 on C14 axial; C4 on C14 equatorial; hydrogen bond O5-H···O13 1.98 Å | 6.45
- 4: C1-C2-O3-C4 108°; C2-O3-C4-O5 -53°; O3-C4-O5-H23 -82°; O13-C14-C15-F16 -173°; hydrogen bond O5-H···O13 1.91 Å | 6.45
- 5: C1-C2-O3-C4 -178°; C2-O3-C4-O5 -58°; O3-C4-O5-H23 93°; O13-C14-C15-F16 -27°; O3 on C4 axial; O5 on C4 equatorial; C10 on C9 equatorial; O13 on C14 axial; C15 on C14 equatorial; C8 on C9 axial; C15 on C14 axial; C4 on C14 equatorial | 9.11

CCO[C@@]1(OC(=O)[C@@H]2O[C@@H]3CCS[C@@H]3O2)CC[C@H](C)[C@@H]1N

- 1: C1-C2-O3-C4 -114°; C2-O3-C4-O5 -62°; O3-C4-O5-C6 -63°; C4-O5-C6-O7 -4°; O5-C6-C8-O9 -180° | 0.00
- 2: C1-C2-O3-C4 151°; C2-O3-C4-O5 -63°; O3-C4-O5-C6 -61°; C4-O5-C6-O7 -16°; O5-C6-C8-O9 54° | 2.37
- 3: C1-C2-O3-C4 168°; C2-O3-C4-O5 44°; O3-C4-O5-C6 66°; C4-O5-C6-O7 -6°; O5-C6-C8-O9 -25° | 5.21
- 4: C1-C2-O3-C4 -114°; C2-O3-C4-O5 70°; O3-C4-O5-C6 -89°; C4-O5-C6-O7 -5°; O5-C6-C8-O9 43° | 13.66
- 5: C1-C2-O3-C4 -157°; C2-O3-C4-O5 -48°; O3-C4-O5-C6 -51°; C4-O5-C6-O7 -8°; O5-C6-C8-O9 48°; hydrogen bond N21-H···O7 2.17 Å | 14.72